Reaction enthalpies from bond strengths (calculated, gas phase, 298.15 K, bond dissociation enthalpies in kJ/mol, machine-learned potential, ±2 kJ/mol)

C1=CC(C2CC2)CCC1 + ClCl -> Cl + ClC1CC=CC(C2CC2)C1: ΔH -134.6 kJ/mol
  broken: H-C in C1=CC(C2CC2)CCC1 412.9, Cl-Cl in ClCl 242.0
  formed: H-Cl in Cl 431.1, C-Cl in ClC1CC=CC(C2CC2)C1 358.4

O=C(CO)NC[N+](=O)[O-] + Br -> O=C(Br)CO + NC[N+](=O)[O-]: ΔH 56.4 kJ/mol
  broken: C-N in O=C(CO)NC[N+](=O)[O-] 408.4, Br-H in Br 364.7
  formed: C-Br in O=C(Br)CO 291.8, N-H in NC[N+](=O)[O-] 424.9

OCCC=NCCO + C -> CN=CCCO + CCO: ΔH 21.6 kJ/mol
  broken: N-C in OCCC=NCCO 327.8, C-H in C 438.0
  formed: N-C in CN=CCCO 317.9, C-H in CCO 426.3